Conformers (calculated, gas phase, atoms numbered as in the SMILES, hydrogens last, ±0.1 kcal/mol):

C=C[C@H]1CC[C@H](S)[C@H](CC)C1

conformer: shape, energy above the lowest (kcal/mol)
1: C1-C2-C3-C4 -135°; C5-C6-S7-H21 -67°; C6-C8-C9-C10 55°; C2 on C3 axial; S7 on C6 axial; C9 on C8 equatorial, 0.00
2: C1-C2-C3-C4 9°; C5-C6-S7-H21 59°; C6-C8-C9-C10 55°; C2 on C3 axial; S7 on C6 axial; C9 on C8 equatorial, 0.00
3: C1-C2-C3-C4 119°; C5-C6-S7-H21 166°; C6-C8-C9-C10 57°; C2 on C3 axial; S7 on C6 axial; C9 on C8 equatorial, 0.04
4: C1-C2-C3-C4 -2°; C5-C6-S7-H21 66°; C6-C8-C9-C10 180°; C2 on C3 equatorial; S7 on C6 equatorial; C9 on C8 axial, 0.23
5: C1-C2-C3-C4 -136°; C5-C6-S7-H21 -63°; C6-C8-C9-C10 165°; C2 on C3 axial; S7 on C6 axial; C9 on C8 equatorial, 0.55

C=C[C@H]1CC[C@H](S)[C@@H](CC)C1

1: C1-C2-C3-C4 119°; C5-C6-S7-H21 -57°; C6-C8-C9-C10 -175°; C2 on C3 equatorial; S7 on C6 equatorial; C9 on C8 equatorial, 0.00
2: C1-C2-C3-C4 119°; C5-C6-S7-H21 -63°; C6-C8-C9-C10 56°; C2 on C3 equatorial; S7 on C6 equatorial; C9 on C8 equatorial, 0.13
3: C1-C2-C3-C4 119°; C5-C6-S7-H21 164°; C6-C8-C9-C10 -178°; C2 on C3 equatorial; S7 on C6 equatorial; C9 on C8 equatorial, 0.19
4: C1-C2-C3-C4 -2°; C5-C6-S7-H21 -57°; C6-C8-C9-C10 -175°; C2 on C3 equatorial; S7 on C6 equatorial; C9 on C8 equatorial, 0.32
5: C1-C2-C3-C4 -123°; C5-C6-S7-H21 -58°; C6-C8-C9-C10 -175°; C2 on C3 equatorial; S7 on C6 equatorial; C9 on C8 equatorial, 0.36

C=C[C@H]1CC[C@@H](S)[C@H](CC)C1

1: C1-C2-C3-C4 119°; C5-C6-S7-H21 -174°; C6-C8-C9-C10 174°; C2 on C3 equatorial; S7 on C6 axial; C9 on C8 axial, 0.00
2: C1-C2-C3-C4 -136°; C5-C6-S7-H21 -45°; C6-C8-C9-C10 176°; C2 on C3 axial; S7 on C6 equatorial; C9 on C8 equatorial, 0.06
3: C1-C2-C3-C4 119°; C5-C6-S7-H21 -42°; C6-C8-C9-C10 176°; C2 on C3 axial; S7 on C6 equatorial; C9 on C8 equatorial, 0.06
4: C1-C2-C3-C4 119°; C5-C6-S7-H21 63°; C6-C8-C9-C10 174°; C2 on C3 equatorial; S7 on C6 axial; C9 on C8 axial, 0.11
5: C1-C2-C3-C4 119°; C5-C6-S7-H21 -61°; C6-C8-C9-C10 66°; C2 on C3 equatorial; S7 on C6 axial; C9 on C8 axial, 0.18

C=C[C@H]1CC[C@@H](S)[C@@H](CC)C1

1: C1-C2-C3-C4 119°; C5-C6-S7-H21 65°; C6-C8-C9-C10 -56°; C2 on C3 equatorial; S7 on C6 axial; C9 on C8 equatorial, 0.00
2: C1-C2-C3-C4 -123°; C5-C6-S7-H21 64°; C6-C8-C9-C10 -55°; C2 on C3 equatorial; S7 on C6 axial; C9 on C8 equatorial, 0.28
3: C1-C2-C3-C4 119°; C5-C6-S7-H21 63°; C6-C8-C9-C10 -166°; C2 on C3 equatorial; S7 on C6 axial; C9 on C8 equatorial, 0.64
4: C1-C2-C3-C4 -122°; C5-C6-S7-H21 62°; C6-C8-C9-C10 -165°; C2 on C3 equatorial; S7 on C6 axial; C9 on C8 equatorial, 0.92
5: C1-C2-C3-C4 -2°; C5-C6-S7-H21 63°; C6-C8-C9-C10 -166°; C2 on C3 equatorial; S7 on C6 axial; C9 on C8 equatorial, 0.93

COc1ccc(C[C@H](C=O)C2CC2)cc1

1: C1-O2-C3-C4 -1°; C5-C6-C7-C8 -101°; C6-C7-C8-C9 -172°; C7-C8-C9-O10 -1°; C7-C8-C11-C12 -156°, 0.00
2: C1-O2-C3-C4 -1°; C5-C6-C7-C8 -90°; C6-C7-C8-C9 75°; C7-C8-C9-O10 15°; C7-C8-C11-C12 -150°, 0.08
3: C1-O2-C3-C4 -179°; C5-C6-C7-C8 -88°; C6-C7-C8-C9 75°; C7-C8-C9-O10 16°; C7-C8-C11-C12 -151°, 0.25
4: C1-O2-C3-C4 0°; C5-C6-C7-C8 -85°; C6-C7-C8-C9 -72°; C7-C8-C9-O10 -19°; C7-C8-C11-C12 -155°, 0.38
5: C1-O2-C3-C4 179°; C5-C6-C7-C8 79°; C6-C7-C8-C9 -169°; C7-C8-C9-O10 -116°; C7-C8-C11-C12 -155°, 0.88

c1cc2c(cc1CC[C@H]1COCCCS1)NCN2

1: C5-C6-C7-C8 -71°; C6-C7-C8-C9 -61°; C7-C8-C9-C10 168°, 0.00
2: C5-C6-C7-C8 105°; C6-C7-C8-C9 -55°; C7-C8-C9-C10 170°, 0.10
3: C5-C6-C7-C8 -69°; C6-C7-C8-C9 -53°; C7-C8-C9-C10 173°, 1.03
4: C5-C6-C7-C8 -75°; C6-C7-C8-C9 178°; C7-C8-C9-C10 167°, 1.28
5: C5-C6-C7-C8 57°; C6-C7-C8-C9 55°; C7-C8-C9-C10 55°, 1.54